Bond strengths (calculated, isolated molecules, 298.15 K, ±2 kJ/mol)

C=Cc1nc(F)co1:

bond: radicals formed | bond dissociation enthalpy (kJ/mol)
C-F: C=Cc1n[c]co1 + fluorine atom ([F]) | 541.4
C-C: vinyl radical ([CH]=C) + Fc1co[c]n1 | 529.3
C-H: C=Cc1nc(F)[c]o1 + hydrogen atom ([H]) | 516.4
C-H: [CH]=Cc1nc(F)co1 + hydrogen atom ([H]) | 472.3
C-H: C=[C]c1nc(F)co1 + hydrogen atom ([H]) | 447.9

C=Cc1nc(OC)co1:

C-C: vinyl radical ([CH]=C) + COc1co[c]n1 | 525.9
C-H: C=Cc1nc(OC)[c]o1 + hydrogen atom ([H]) | 502.8
C-H: [CH]=Cc1nc(OC)co1 + hydrogen atom ([H]) | 472.1
C-O: C=Cc1n[c]co1 + methoxy radical (C[O]) | 449.4
C-H: C=[C]c1nc(OC)co1 + hydrogen atom ([H]) | 441.6
C-H: [CH2]Oc1coc(C=C)n1 + hydrogen atom ([H]) | 410.6
C-O: C=Cc1nc([O])co1 + methyl radical ([CH3]) | 247.4

C=Cc1nc(SC)co1:

C-C: vinyl radical ([CH]=C) + CSc1co[c]n1 | 523.2
C-H: C=Cc1nc(SC)[c]o1 + hydrogen atom ([H]) | 510.9
C-H: [CH]=Cc1nc(SC)co1 + hydrogen atom ([H]) | 471.9
C-H: C=[C]c1nc(SC)co1 + hydrogen atom ([H]) | 449.4
C-H: [CH2]Sc1coc(C=C)n1 + hydrogen atom ([H]) | 398.7
C-S: C=Cc1n[c]co1 + C[S] | 386.9
C-S: C=Cc1nc([S])co1 + methyl radical ([CH3]) | 277.0

C=Cc1nc([N+](=O)[O-])co1:

C-C: vinyl radical ([CH]=C) + O=[N+]([O-])c1co[c]n1 | 533.8
C-H: C=Cc1nc([N+](=O)[O-])[c]o1 + hydrogen atom ([H]) | 517.5
C-H: [CH]=Cc1nc([N+](=O)[O-])co1 + hydrogen atom ([H]) | 472.4
C-H: C=[C]c1nc([N+](=O)[O-])co1 + hydrogen atom ([H]) | 454.4
C-N: C=Cc1n[c]co1 + O=[N+][O-] | 310.3

CC(=O)Nc1coc(-c2ccccc2)n1:

C-C: CC(=O)Nc1co[c]n1 + phenyl radical ([c]1ccccc1) | 537.7
C-H: CC(=O)Nc1[c]oc(-c2ccccc2)n1 + hydrogen atom ([H]) | 516.9
C-N: CC([NH])=O + [c]1coc(-c2ccccc2)n1 | 498.7
C-H: CC(=O)Nc1coc(-c2[c]cccc2)n1 + hydrogen atom ([H]) | 476.6
C-H: CC(=O)Nc1coc(-c2cc[c]cc2)n1 + hydrogen atom ([H]) | 472.7
C-H: CC(=O)Nc1coc(-c2c[c]ccc2)n1 + hydrogen atom ([H]) | 472.3
C-H: [CH2]C(=O)Nc1coc(-c2ccccc2)n1 + hydrogen atom ([H]) | 409.1
N-H: CC(=O)[N]c1coc(-c2ccccc2)n1 + hydrogen atom ([H]) | 404.5
C-C: methyl radical ([CH3]) + O=[C]Nc1coc(-c2ccccc2)n1 | 377.0
C-N: acetyl radical (C[C]=O) + [NH]c1coc(-c2ccccc2)n1 | 345.9